## Calculated bond lengths and angles (isolated molecules, atoms numbered as in the SMILES, hydrogens last)

### Oc1ccncc1Cc1ccccc1

bond: length (Å)
O1-C2: 1.354
C2:C3: 1.389
C3:C4: 1.386
C4:N5: 1.336
N5:C6: 1.333
C6:C7: 1.392
C7-C8: 1.505
C8-C9: 1.514
C9:C10: 1.397
C10:C11: 1.389
C11:C12: 1.393
C12:C13: 1.389
C13:C14: 1.393
C7:C2: 1.398
C14:C9: 1.394

angle: value (degrees)
O1-C2-C3: 117.9
O1-C2-C7: 123.0
C3-C2-C7: 119.1
C2-C3-C4: 118.5
C3-C4-N5: 124.0
C4-N5-C6: 116.2
N5-C6-C7: 125.4
C6-C7-C8: 121.3
C6-C7-C2: 116.8
C8-C7-C2: 121.9
C7-C8-C9: 114.0
C8-C9-C10: 120.7
C8-C9-C14: 120.6
C10-C9-C14: 118.8

### O=[N+]([O-])N[C@H]1CCC[C@@H]1C(F)(F)F

bond: length (Å)
O1=N2: 1.221
N2-O3: 1.218
N2-N4: 1.377
N4-C5: 1.458
C5-C6: 1.546
C6-C7: 1.531
C7-C8: 1.528
C8-C9: 1.528
C9-C10: 1.502
C10-F11: 1.341
C10-F12: 1.346
C10-F13: 1.335
C9-C5: 1.545

angle: value (degrees)
O1-N2-O3: 126.5
O1-N2-N4: 117.3
O3-N2-N4: 116.1
N2-N4-C5: 118.8
N4-C5-C6: 114.8
N4-C5-C9: 115.5
C6-C5-C9: 105.8
C5-C6-C7: 105.7
C6-C7-C8: 103.9
C7-C8-C9: 102.5
C8-C9-C10: 114.3
C8-C9-C5: 104.4
C10-C9-C5: 112.1
C9-C10-F11: 112.4

### COC[C@H](O)CP(C)(C)=O

bond: length (Å)
C1-O2: 1.409
O2-C3: 1.409
C3-C4: 1.513
C4-O5: 1.408
C4-C6: 1.531
C6-P7: 1.805
P7-C8: 1.799
P7-C9: 1.797
P7=O10: 1.486

angle: value (degrees)
C1-O2-C3: 111.4
O2-C3-C4: 108.5
C3-C4-O5: 106.3
C3-C4-C6: 111.3
O5-C4-C6: 111.5
C4-C6-P7: 110.2
C6-P7-C8: 106.0
C6-P7-C9: 106.3
C6-P7-O10: 111.7
C8-P7-C9: 105.1
C8-P7-O10: 113.2
C9-P7-O10: 114.0

### Cc1nncn1C(N)=O

bond: length (Å)
C1-C2: 1.483
C2:N3: 1.303
N3:N4: 1.391
N4:C5: 1.295
C5:N6: 1.378
N6-C7: 1.415
C7-N8: 1.362
C7=O9: 1.204
N6:C2: 1.384

angle: value (degrees)
C1-C2-N3: 124.9
C1-C2-N6: 125.5
N3-C2-N6: 109.6
C2-N3-N4: 108.2
N3-N4-C5: 107.1
N4-C5-N6: 111.0
C5-N6-C7: 128.8
C5-N6-C2: 104.1
C7-N6-C2: 127.1
N6-C7-N8: 113.5
N6-C7-O9: 121.8
N8-C7-O9: 124.7

### CC(C)CN(C=O)CP(C)C

bond: length (Å)
C1-C2: 1.523
C2-C3: 1.521
C2-C4: 1.527
C4-N5: 1.451
N5-C6: 1.355
C6=O7: 1.217
N5-C8: 1.452
C8-P9: 1.862
P9-C10: 1.837
P9-C11: 1.833

angle: value (degrees)
C1-C2-C3: 111.3
C1-C2-C4: 108.8
C3-C2-C4: 111.0
C2-C4-N5: 115.0
C4-N5-C6: 121.1
C4-N5-C8: 119.6
C6-N5-C8: 118.9
N5-C6-O7: 125.1
N5-C8-P9: 114.8
C8-P9-C10: 96.5
C8-P9-C11: 100.0
C10-P9-C11: 99.4

### CCNC(=O)[C@H](CCN)c1ccccc1

bond: length (Å)
C1-C2: 1.516
C2-N3: 1.450
N3-C4: 1.358
C4=O5: 1.220
C4-C6: 1.526
C6-C7: 1.537
C7-C8: 1.522
C8-N9: 1.468
C6-C10: 1.508
C10:C11: 1.394
C11:C12: 1.391
C12:C13: 1.389
C13:C14: 1.391
C14:C15: 1.390
C15:C10: 1.397

angle: value (degrees)
C1-C2-N3: 110.7
C2-N3-C4: 121.2
N3-C4-O5: 123.3
N3-C4-C6: 113.7
O5-C4-C6: 123.0
C4-C6-C7: 108.6
C4-C6-C10: 112.9
C7-C6-C10: 111.6
C6-C7-C8: 113.6
C7-C8-N9: 110.8
C6-C10-C11: 119.4
C6-C10-C15: 121.9
C11-C10-C15: 118.7
C10-C11-C12: 121.0